**Reaction enthalpies from bond strengths, calculated (isolated molecules, 298.15 K, bond dissociation enthalpies in kcal/mol, from a machine-learned potential, ±0.7 kcal/mol)**

O=C(Nc1cocn1)Nc1cnnc2ccccc12 + chlorine, ClCl → O=C(Nc1cocn1)Nc1cnnc2c(Cl)cccc12 + hydrogen chloride, Cl
Broken: C-H in O=C(Nc1cocn1)Nc1cnnc2ccccc12 115.5, Cl-Cl in chlorine, ClCl 57.8
Formed: C-Cl in O=C(Nc1cocn1)Nc1cnnc2c(Cl)cccc12 96.7, H-Cl in hydrogen chloride, Cl 103.0
ΔH = 173.3 - 199.7 = -26.4 kcal/mol